A relaxed molecule: computed positions (Å); atoms in no particular order

Positions:
S1 -0.942 -0.563 1.053
C2 -1.337 0.254 -1.361
C3 0.438 -1.726 0.928
H4 0.383 -2.281 -0.005
C5 0.390 1.635 -0.217
H6 0.416 2.202 -1.147
H7 0.345 -2.414 1.766
C8 -0.608 0.514 -0.293
H9 0.130 2.314 0.594
H10 1.391 1.249 -0.029
O11 -1.994 0.018 -2.289
H12 1.389 -1.203 1.000

SMILES: CSC(C)=C=O